Isomers, computed (gas phase, 298.15 K):

**C3H7NSi (±0.6 kJ/mol)**

{"isomer": "N=C/C=C\\[SiH3]", "delta_h_relative_to_the_lowest_isomer_listed_kj_per_mol": 6.5}
{"isomer": "N=C/C=C/[SiH3]", "delta_h_relative_to_the_lowest_isomer_listed_kj_per_mol": 0.0}

**C11H11ClO2 (±1 kJ/mol)**

{"isomer": "COC(=O)/C=C\\Cc1ccc(Cl)cc1", "delta_h_relative_to_the_lowest_isomer_listed_kj_per_mol": 5.6}
{"isomer": "COC(=O)/C=C/Cc1ccc(Cl)cc1", "delta_h_relative_to_the_lowest_isomer_listed_kj_per_mol": 0.0}

**C14H26BN3O3S2 (±1.4 kJ/mol)**

{"isomer": "CN(C(=O)N[C@@]12C[C@@H](B(O)O)CS[C@@H]1[C@H](S)CCCN2)C1CC1", "delta_h_relative_to_the_lowest_isomer_listed_kj_per_mol": 16.2}
{"isomer": "CN(C(=O)N[C@@]12C[C@@H](B(O)O)CS[C@H]1[C@H](S)CCCN2)C1CC1", "delta_h_relative_to_the_lowest_isomer_listed_kj_per_mol": 22.2}
{"isomer": "CN(C(=O)N[C@@]12C[C@H](B(O)O)CS[C@@H]1[C@@H](S)CCCN2)C1CC1", "delta_h_relative_to_the_lowest_isomer_listed_kj_per_mol": 0.0}
{"isomer": "CN(C(=O)N[C@@]12C[C@@H](B(O)O)CS[C@@H]1[C@@H](S)CCCN2)C1CC1", "delta_h_relative_to_the_lowest_isomer_listed_kj_per_mol": 31.9}

**C13H9F3N2 (±1.2 kJ/mol)**

{"isomer": "FC(F)(F)c1cccc(/C=N/c2ccccn2)c1", "delta_h_relative_to_the_lowest_isomer_listed_kj_per_mol": 0.0}
{"isomer": "FC(F)(F)c1cccc(/C=N\\c2ccccn2)c1", "delta_h_relative_to_the_lowest_isomer_listed_kj_per_mol": 26.7}